Reaction energies, calculated (isolated molecules, 298.15 K, from a machine-learned potential, ±0.03 eV)

reaction,heat of reaction (eV)
OB(O)c1cnccn1 + O[N+](=O)[O-] ⇌ O=[N+]([O-])c1cncc(B(O)O)n1 + O,-1.177
OB(O)c1cnccn1 + ClCl ⇌ OB(O)c1nccnc1Cl + Cl,-1.218
CC(C)(C)C(N)C(=O)NCS + C ⇌ CC + CC(C)C(N)C(=O)NCS,0.162
CC(C)(C)C(N)C(=O)NCS + C ⇌ CC(C)C + CC(N)C(=O)NCS,0.144
CCOC(=O)NCC(=O)OC + ClCl ⇌ CCOC(=O)NCC(=O)OCCl + Cl,-1.207
CCOC(=O)NCC(=O)OC + O ⇌ CCO + COC(=O)CNC(=O)O,0.177
C#Cc1c[nH]c(-c2ccccc2)n1 + ClCl ⇌ C#Cc1c[nH]c(-c2ccc(Cl)cc2)n1 + Cl,-1.266
C#Cc1c[nH]c(-c2ccccc2)n1 + O[N+](=O)[O-] ⇌ C#Cc1c[nH]c(-c2ccccc2[N+](=O)[O-])n1 + O,-1.171